Calculated enthalpies of isomers (isolated molecules, 298.15 K):

C8H16N2O (±0.009 eV)

isomer: relative enthalpy (eV)
CO/C(CN)=N\CC1CCC1: 0.124
CO/C(CN)=N/CC1CCC1: 0.000

C8H13NO2 (±0.009 eV)

NC(=O)[C@H]1C[C@H](C2CC2)CO1: 0.000
NC(=O)[C@H]1C[C@@H](C2CC2)CO1: 0.016

C10H19NO3Si (±0.011 eV)

C[Si](C)(CN)C(=O)[C@]1(CCO)C[C@H]1C=O: 0.000
C[Si](C)(CN)C(=O)[C@]1(CCO)C[C@@H]1C=O: 0.128

C15H22O (±0.03 eV)

CC(C)(C)[C@H]1C[C@@H](Cc2ccccc2)CO1: 0.189
C=C[C@@H](C[C@@H](C=C)C(C)(C)C)c1ccco1: 1.861
O[C@H](c1ccccc1)C1CCCCCCC1: 0.382
CC(C)(C)[C@H]1CCC[C@@H](c2ccccc2)O1: 0.000
CC(C)(C)[C@H]1CC[C@@H](Oc2ccccc2)C1: 0.188
COc1ccc([C@H]2CC[C@@H](C(C)C)C2)cc1: 0.407

C11H14N8OS (±0.013 eV)

C#C[C@H]1CCC[C@@H]1SCN(Cc1nnon1)c1nnn[nH]1: 0.011
C#C[C@H]1CCC[C@H]1SCN(Cc1nnon1)c1nnn[nH]1: 0.000

C10H9F3N2O (±0.011 eV)

NC(=O)/C=N\Cc1ccc(C(F)(F)F)cc1: 0.274
NC(=O)/C=N/Cc1ccc(C(F)(F)F)cc1: 0.000

C8H19OPSi (±0.009 eV)

CP(C)C/C(O)=C/[Si](C)(C)C: 0.000
CP(C)C/C(O)=C\[Si](C)(C)C: 0.051

C12H15N (±0.01 eV)

Nc1ccc(/C=C/CC2CC2)cc1: 0.000
Nc1ccc(/C=C\CC2CC2)cc1: 0.092